Conformers, computed (isolated molecules, atoms numbered as in the SMILES, hydrogens last, machine-learned potential, ±0.1 kcal/mol):

NCc1nc(S[C@@]23CC[C@@H]2CC[C@H]2C[C@@H](S(N)(=O)=O)C[C@@H]2C3)no1

| conformer | shape | energy above the lowest (kcal/mol) |
| --- | --- | --- |
| 1 | H25-N1-C2-C3 175°; N1-C2-C3-N4 -75°; N4-C5-S6-C7 59°; C5-S6-C7-C8 -165°; C14-C15-S16-N17 -179°; hydrogen bond N1-H···O18 2.12 Å | 0.00 |
| 2 | H25-N1-C2-C3 -57°; N1-C2-C3-N4 107°; N4-C5-S6-C7 58°; C5-S6-C7-C8 -167°; C14-C15-S16-N17 178° | 0.02 |
| 3 | H25-N1-C2-C3 -167°; N1-C2-C3-N4 34°; N4-C5-S6-C7 -177°; C5-S6-C7-C8 66°; C14-C15-S16-N17 64° | 1.75 |
| 4 | H25-N1-C2-C3 61°; N1-C2-C3-N4 7°; N4-C5-S6-C7 32°; C5-S6-C7-C8 57°; C14-C15-S16-N17 64° | 2.02 |
| 5 | H25-N1-C2-C3 60°; N1-C2-C3-N4 -61°; N4-C5-S6-C7 -120°; C5-S6-C7-C8 -164°; C14-C15-S16-N17 -177° | 2.66 |

NCc1nc(S[C@@]23CC[C@@H]2CC[C@H]2C[C@H](S(N)(=O)=O)C[C@H]2C3)no1

| conformer | shape | energy above the lowest (kcal/mol) |
| --- | --- | --- |
| 1 | H25-N1-C2-C3 58°; N1-C2-C3-N4 -1°; N4-C5-S6-C7 176°; C5-S6-C7-C8 -162°; C14-C15-S16-N17 65° | 0.00 |
| 2 | H25-N1-C2-C3 -46°; N1-C2-C3-N4 30°; N4-C5-S6-C7 177°; C5-S6-C7-C8 -162°; C14-C15-S16-N17 65° | 1.30 |
| 3 | H25-N1-C2-C3 57°; N1-C2-C3-N4 -1°; N4-C5-S6-C7 -179°; C5-S6-C7-C8 67°; C14-C15-S16-N17 66° | 1.41 |
| 4 | H25-N1-C2-C3 60°; N1-C2-C3-N4 -121°; N4-C5-S6-C7 -26°; C5-S6-C7-C8 -154°; C14-C15-S16-N17 -177° | 1.90 |
| 5 | H25-N1-C2-C3 58°; N1-C2-C3-N4 -3°; N4-C5-S6-C7 179°; C5-S6-C7-C8 -166°; C14-C15-S16-N17 -59° | 2.79 |